# Bond strengths of NC(C=O)C(=O)OCO, computed (gas phase, 298.15 K, some bonds left out, ±0.5 kcal/mol)

{"bond": "O-H", "radicals_formed": "NC(C=O)C(=O)OC[O] + [H]", "bond_dissociation_enthalpy_kcal_per_mol": 107.4}
{"bond": "N-H", "radicals_formed": "[NH]C(C=O)C(=O)OCO + [H]", "bond_dissociation_enthalpy_kcal_per_mol": 104.2}
{"bond": "C-O", "radicals_formed": "[CH2]OC(=O)C(N)C=O + [OH]", "bond_dissociation_enthalpy_kcal_per_mol": 100.9}
{"bond": "C-O", "radicals_formed": "NC([C]=O)C=O + [O]CO", "bond_dissociation_enthalpy_kcal_per_mol": 99.1}
{"bond": "C-H", "radicals_formed": "NC(C=O)C(=O)O[CH]O + [H]", "bond_dissociation_enthalpy_kcal_per_mol": 98.6}
{"bond": "C-H", "radicals_formed": "NC([C]=O)C(=O)OCO + [H]", "bond_dissociation_enthalpy_kcal_per_mol": 90.7}
{"bond": "C-N", "radicals_formed": "[NH2] + O=C[CH]C(=O)OCO", "bond_dissociation_enthalpy_kcal_per_mol": 81.0}
{"bond": "C-H", "radicals_formed": "N[C](C=O)C(=O)OCO + [H]", "bond_dissociation_enthalpy_kcal_per_mol": 68.2}
{"bond": "C-C", "radicals_formed": "N[CH]C=O + O=[C]OCO", "bond_dissociation_enthalpy_kcal_per_mol": 67.6}
{"bond": "C-C", "radicals_formed": "N[CH]C(=O)OCO + [CH]=O", "bond_dissociation_enthalpy_kcal_per_mol": 62.0}